Conformers (computed, gas phase, atoms numbered as in the SMILES, hydrogens last, ±0.004 eV)

**C=C(C)c1cccc(/C=C\B(O)O)c1**

conformer	shape	energy above the lowest (eV)
1	C1-C2-C4-C5 -28°; C7-C8-C9-C10 -136°; C9-C10-B11-O12 -166°; C10-B11-O12-H25 -178°; C10-B11-O13-H26 -5°	0.000
2	C1-C2-C4-C5 -154°; C7-C8-C9-C10 -132°; C9-C10-B11-O12 11°; C10-B11-O12-H25 -5°; C10-B11-O13-H26 -178°	0.012
3	C1-C2-C4-C5 -26°; C7-C8-C9-C10 -138°; C9-C10-B11-O12 -159°; C10-B11-O12-H25 3°; C10-B11-O13-H26 -4°	0.092

**C=C(C)c1cccc(/C=C\C(F)(F)F)c1**

conformer	shape	energy above the lowest (eV)
1	C1-C2-C4-C5 26°; C7-C8-C9-C10 149°; C9-C10-C11-F12 -158°	0.000
2	C1-C2-C4-C5 154°; C7-C8-C9-C10 -146°; C9-C10-C11-F12 156°	0.003
3	C1-C2-C4-C5 150°; C7-C8-C9-C10 -35°; C9-C10-C11-F12 -157°	0.015
4	C1-C2-C4-C5 29°; C7-C8-C9-C10 36°; C9-C10-C11-F12 156°	0.021
5	C1-C2-C4-C5 -151°; C7-C8-C9-C10 -35°; C9-C10-C11-F12 -37°	0.021